Conformers, calculated (gas phase, atoms numbered as in the SMILES, hydrogens last, ±0.4 kJ/mol):

CN(c1ccccc1)[C@@H]1OCC[C@@H]2NCCCO[C@@H]2S1

conformer,shape,energy above the lowest (kJ/mol)
1,C1-N2-C3-C4 -19°; C1-N2-C9-O10 45°,0.0
2,C1-N2-C3-C4 167°; C1-N2-C9-O10 54°,1.0
3,C1-N2-C3-C4 153°; C1-N2-C9-O10 50°,1.2
4,C1-N2-C3-C4 -121°; C1-N2-C9-O10 55°,6.0
5,C1-N2-C3-C4 160°; C1-N2-C9-O10 -151°,7.2

CN(c1ccccc1)[C@@H]1OCC[C@@H]2NCCCO[C@H]2S1

conformer,shape,energy above the lowest (kJ/mol)
1,C1-N2-C3-C4 149°; C1-N2-C9-O10 -164°,0.0
2,C1-N2-C3-C4 14°; C1-N2-C9-O10 65°,5.8
3,C1-N2-C3-C4 -28°; C1-N2-C9-O10 51°,12.6

CN(c1ccccc1)[C@@H]1OCC[C@H]2NCCCO[C@H]2S1

conformer,shape,energy above the lowest (kJ/mol)
1,C1-N2-C3-C4 6°; C1-N2-C9-O10 66°,0.0
2,C1-N2-C3-C4 155°; C1-N2-C9-O10 54°,4.4
3,C1-N2-C3-C4 158°; C1-N2-C9-O10 -155°,5.1
4,C1-N2-C3-C4 55°; C1-N2-C9-O10 63°,7.1
5,C1-N2-C3-C4 155°; C1-N2-C9-O10 51°,15.7

CN(c1ccccc1)c1ccc([N+](=O)[O-])cc1

conformer,shape,energy above the lowest (kJ/mol)
1,C1-N2-C3-C4 110°; C1-N2-C9-C10 176°; C11-C12-N13-O14 -180°,0.0
2,C1-N2-C3-C4 20°; C1-N2-C9-C10 -131°; C11-C12-N13-O14 178°,5.8
3,C1-N2-C3-C4 -16°; C1-N2-C9-C10 129°; C11-C12-N13-O14 -179°,5.9